## Computed conformers (gas phase, atoms numbered as in the SMILES, hydrogens last, ±0.4 kJ/mol)

### Oc1cccc(Cc2ccccc2)n1

conformer: shape | relative energy (kJ/mol)
- 1: H15-O1-C2-C3 -180°; C5-C6-C7-C8 91°; C6-C7-C8-C9 -105° | 0.0
- 2: H15-O1-C2-C3 179°; C5-C6-C7-C8 -105°; C6-C7-C8-C9 -98° | 0.5
- 3: H15-O1-C2-C3 179°; C5-C6-C7-C8 65°; C6-C7-C8-C9 64° | 0.9
- 4: H15-O1-C2-C3 0°; C5-C6-C7-C8 91°; C6-C7-C8-C9 -114° | 19.2

### Oc1cccc(S)n1

- 1: H9-O1-C2-C3 -180°; C5-C6-S7-H13 -180° | 0.0
- 2: H9-O1-C2-C3 -180°; C5-C6-S7-H13 0° | 2.6
- 3: H9-O1-C2-C3 1°; C5-C6-S7-H13 -180° | 18.6

### Sc1cccc(Cl)n1

conformer: shape; relative energy (kJ/mol)
- 1: H9-S1-C2-C3 180°; 0.0
- 2: H9-S1-C2-C3 0°; 4.2

### Sc1cccc(S)n1

conformer: shape | relative energy (kJ/mol)
- 1: H9-S1-C2-C3 -180°; C5-C6-S7-H13 -180° | 0.0
- 2: H9-S1-C2-C3 -180°; C5-C6-S7-H13 0° | 3.3
- 3: H9-S1-C2-C3 -1°; C5-C6-S7-H13 1° | 7.4

### Brc1ccc(C2CC2)nc1

conformer: shape; relative energy (kJ/mol)
- 1: C4-C5-C6-C7 -145°; 0.0
- 2: C4-C5-C6-C7 -35°; 7.3

### Brc1ccc(Cc2ccccc2)nc1

conformer: shape | relative energy (kJ/mol)
- 1: C4-C5-C6-C7 -85°; C5-C6-C7-C8 -66° | 0.0
- 2: C4-C5-C6-C7 66°; C5-C6-C7-C8 65° | 0.4
- 3: C4-C5-C6-C7 -102°; C5-C6-C7-C8 -76° | 0.7
- 4: C4-C5-C6-C7 -84°; C5-C6-C7-C8 172° | 4.2